# Computed conformers (isolated molecules, atoms numbered as in the SMILES, hydrogens last, from a machine-learned potential, ±0.4 kJ/mol)

## FC(F)(F)O[C@@]12CN[C@H]3OCO[C@]31CS2

conformer: shape, ΔE (kJ/mol)
1: F1-C2-O5-C6 -76°; C2-O5-C6-C7 55°, 0.0
2: F1-C2-O5-C6 163°; C2-O5-C6-C7 165°, 0.1
3: F1-C2-O5-C6 -35°; C2-O5-C6-C7 80°, 0.3
4: F1-C2-O5-C6 42°; C2-O5-C6-C7 168°, 0.4

## CN(C/N=N/c1cccnc1)c1ncnc2ccnnc12

1: C1-N2-C3-N4 75°; N2-C3-N4-N5 -124°; N4-N5-C6-C7 2°; C1-N2-C12-N13 -169°, 0.0
2: C1-N2-C3-N4 81°; N2-C3-N4-N5 150°; N4-N5-C6-C7 1°; C1-N2-C12-N13 -161°, 1.6
3: C1-N2-C3-N4 76°; N2-C3-N4-N5 -129°; N4-N5-C6-C7 -169°; C1-N2-C12-N13 -169°, 3.3

## CC(=O)NCCc1ccc([N+](=O)[O-])cc1

1: C1-C2-N4-C5 -176°; C2-N4-C5-C6 73°; N4-C5-C6-C7 58°; C5-C6-C7-C8 82°; C9-C10-N11-O12 -1°, 0.0
2: C1-C2-N4-C5 177°; C2-N4-C5-C6 -71°; N4-C5-C6-C7 -57°; C5-C6-C7-C8 -81°; C9-C10-N11-O12 180°, 0.0
3: C1-C2-N4-C5 179°; C2-N4-C5-C6 -77°; N4-C5-C6-C7 173°; C5-C6-C7-C8 97°; C9-C10-N11-O12 180°, 2.1
4: C1-C2-N4-C5 -177°; C2-N4-C5-C6 104°; N4-C5-C6-C7 -56°; C5-C6-C7-C8 112°; C9-C10-N11-O12 179°, 5.1

## CS[C@@H](O)CC(=O)CS(C)(=O)=O

1: C1-S2-C3-O4 60°; S2-C3-O4-H17 72°; S2-C3-C5-C6 179°; C3-C5-C6-O7 -52°; C5-C6-C8-S9 -76°; hydrogen bond O4-H···O11 2.08 Å, 0.0
2: C1-S2-C3-O4 -57°; S2-C3-O4-H17 -52°; S2-C3-C5-C6 71°; C3-C5-C6-O7 24°; C5-C6-C8-S9 83°, 3.8
3: C1-S2-C3-O4 58°; S2-C3-O4-H17 43°; S2-C3-C5-C6 -60°; C3-C5-C6-O7 104°; C5-C6-C8-S9 115°; hydrogen bond O4-H···O11 1.83 Å, 7.0
4: C1-S2-C3-O4 55°; S2-C3-O4-H17 79°; S2-C3-C5-C6 -61°; C3-C5-C6-O7 -64°; C5-C6-C8-S9 87°; hydrogen bond O4-H···O7 2.06 Å, 7.9
5: C1-S2-C3-O4 57°; S2-C3-O4-H17 150°; S2-C3-C5-C6 -57°; C3-C5-C6-O7 144°; C5-C6-C8-S9 -76°; hydrogen bond O4-H···O12 1.98 Å, 10.2